Calculated positions (Å), relaxed molecules. Atoms in no particular order

28
C13H11ClO2S
H -1.110 2.135 0.180
C 0.168 -2.299 0.706
H 1.938 -1.314 0.003
H -0.012 3.236 1.046
H 0.492 -3.573 3.845
H 0.862 -1.884 -1.286
C -1.100 -2.802 0.411
C 0.732 -2.578 1.948
H -1.553 -2.578 -0.545
H -2.769 -3.968 1.109
Cl -2.054 -4.813 3.721
H 1.711 -2.187 2.193
O 1.178 4.183 -1.028
C -0.256 3.077 -2.336
C 1.330 4.641 -2.300
C 0.204 3.230 -1.068
C -0.106 2.551 0.207
H -1.012 2.379 -2.646
S 1.022 1.169 0.564
C 0.054 -3.353 2.884
H 0.389 4.172 -4.199
C 0.481 4.004 -3.141
C -1.789 -3.575 1.335
H 2.065 5.412 -2.435
C 0.897 -1.436 -0.293
C 0.221 -0.082 -0.396
O -0.783 0.106 -1.038
C -1.202 -3.845 2.565

Bonds of each atom but hydrogen, with their lengths:
C2: C7 1.396, C8 1.392, C25 1.508
C7: C2 1.396, H9 1.081, C23 1.388
C8: C2 1.392, H12 1.082, C20 1.392
Cl11: C28 1.732
O13: C15 1.360, C16 1.363
C14: C16 1.358, H18 1.075, C22 1.432
C15: O13 1.360, C22 1.354, H24 1.074
C16: O13 1.363, C14 1.358, C17 1.477
C17: H1 1.087, H4 1.087, C16 1.477, S19 1.819
S19: C17 1.819, C26 1.769
C20: H5 1.079, C8 1.392, C28 1.386
C22: C14 1.432, C15 1.354, H21 1.075
C23: C7 1.388, H10 1.080, C28 1.389
C25: C2 1.508, H3 1.089, H6 1.090, C26 1.517
C26: S19 1.769, C25 1.517, O27 1.206
O27: C26 1.206
C28: Cl11 1.732, C20 1.386, C23 1.389

Double bond: C26=O27
Aromatic bonds: C2:C7, C2:C8, C7:C23, C8:C20, O13:C15, O13:C16, C14:C16, C14:C22, C15:C22, C20:C28, C23:C28

SMILES: O=C(Cc1ccc(Cl)cc1)SCc1ccco1

Atoms in the order of the SMILES: O27, C26, C25, C2, C7, C23, C28, Cl11, C20, C8, S19, C17, C16, C14, C22, C15, O13

20
C6H6F4O4
C -1.466 0.019 1.439
O 0.443 -2.738 -1.655
H 1.958 -0.801 -2.372
C 0.706 1.324 -2.160
O 1.213 0.672 -1.097
F 0.261 2.493 -1.747
F -0.302 0.655 -2.726
F 1.618 1.524 -3.110
C 1.596 -0.676 -1.355
C -1.170 0.536 2.828
H -0.365 1.266 2.821
F -2.312 1.154 3.312
H -1.729 0.839 0.770
C 0.467 -1.667 -1.141
O -0.588 -1.236 -0.356
H 2.391 -0.907 -0.653
C -0.285 -0.694 0.864
H -0.909 -0.274 3.507
O 0.788 -0.825 1.380
H -2.315 -0.664 1.454

Bonds of each atom but hydrogen, with their lengths:
C1: C10 1.511, H13 1.090, C17 1.495, H20 1.090
O2: C14 1.188
C4: O5 1.346, F6 1.317, F7 1.336, F8 1.332
O5: C4 1.346, C9 1.425
F6: C4 1.317
F7: C4 1.336
F8: C4 1.332
C9: H3 1.087, O5 1.425, C14 1.517, H16 1.085
C10: C1 1.511, H11 1.087, F12 1.386, H18 1.089
F12: C10 1.386
C14: O2 1.188, C9 1.517, O15 1.384
O15: C14 1.384, C17 1.369
C17: C1 1.495, O15 1.369, O19 1.198
O19: C17 1.198

Double bonds: O2=C14, C17=O19

SMILES: O=C(CCF)OC(=O)COC(F)(F)F

Atoms in the order of the SMILES: O19, C17, C1, C10, F12, O15, C14, O2, C9, O5, C4, F6, F7, F8

31
C13H16OS
C -1.370 -0.033 2.796
C -0.426 -0.992 2.444
H -2.392 -0.222 -3.848
H -1.643 -1.661 -2.041
H 3.217 0.022 0.159
S 2.952 -0.408 -3.543
C -1.563 0.072 -3.221
C -1.879 0.795 1.791
H -1.862 1.308 -0.295
H -1.605 -0.762 4.804
H -2.621 1.542 2.044
H 2.073 2.110 -1.443
C 0.009 -1.117 1.126
H -1.083 1.019 -3.419
C 1.709 1.209 -0.946
C -1.148 -0.716 -2.232
H 0.710 -1.223 -1.345
H 1.366 1.487 0.053
H -2.887 0.330 4.277
C -0.503 -0.292 0.132
H 4.202 -1.141 -1.657
H 0.754 -1.860 0.871
O 0.599 0.798 -1.738
C 3.379 -0.465 -1.848
C -0.019 -0.404 -1.298
H -0.022 -1.647 3.206
C 2.819 0.201 -0.832
C -1.456 0.666 0.476
H 1.814 0.285 -3.388
H -1.304 0.969 4.694
C -1.818 0.132 4.221

Bonds of each atom but hydrogen, with their lengths:
C1: C2 1.391, C8 1.398, C31 1.503
C2: C1 1.391, C13 1.394, H26 1.083
S6: C24 1.749, H29 1.341
C7: H3 1.080, H14 1.080, C16 1.331
C8: C1 1.398, H11 1.083, C28 1.387
C13: C2 1.394, C20 1.390, H22 1.083
C15: H12 1.091, H18 1.092, O23 1.424, C27 1.504
C16: H4 1.084, C7 1.331, C25 1.498
C20: C13 1.390, C25 1.514, C28 1.394
O23: C15 1.424, C25 1.421
C24: S6 1.749, H21 1.082, C27 1.338
C25: C16 1.498, H17 1.097, C20 1.514, O23 1.421
C27: H5 1.083, C15 1.504, C24 1.338
C28: C8 1.387, H9 1.082, C20 1.394
C31: C1 1.503, H10 1.088, H19 1.089, H30 1.090

Double bonds: C7=C16, C24=C27
Aromatic bonds: C1:C2, C1:C8, C2:C13, C8:C28, C13:C20, C20:C28

C25 [C@@H]: H17, O23, C20 clockwise seen from C16
C27=C24 Z: C15 and S6 on the same side

SMILES: C=C[C@@H](OC/C=C\S)c1ccc(C)cc1

Atoms in the order of the SMILES: C7, C16, C25, O23, C15, C27, C24, S6, C20, C28, C8, C1, C31, C2, C13

26
C10H11F3O2
H -1.158 1.050 -3.340
F 3.153 0.095 3.690
O -1.442 -2.100 -1.017
F 4.205 0.541 1.869
C -0.833 0.386 -2.538
O -3.131 -0.308 -2.148
H 0.041 0.831 -2.068
C 0.649 1.017 1.955
H -2.172 1.157 -1.041
F 3.048 2.072 2.850
C 1.861 0.367 1.743
C -0.477 0.608 1.255
C 1.943 -0.688 0.843
C -1.949 0.203 -1.531
H -2.488 -0.844 0.238
H 2.885 -1.190 0.686
C -0.403 -0.439 0.339
H -3.274 0.161 -2.971
C 0.812 -1.089 0.141
H 0.588 1.832 2.662
H -0.551 -0.573 -2.969
C 3.068 0.771 2.534
H -1.422 1.105 1.430
C -1.629 -0.825 -0.442
H -2.187 -2.229 -1.612
H 0.863 -1.909 -0.557

Bonds of each atom but hydrogen, with their lengths:
F2: C22 1.342
O3: C24 1.411, H25 0.962
F4: C22 1.337
C5: H1 1.091, H7 1.088, C14 1.514, H21 1.089
O6: C14 1.428, H18 0.958
C8: C11 1.392, C12 1.388, H20 1.081
F10: C22 1.339
C11: C8 1.392, C13 1.389, C22 1.499
C12: C8 1.388, C17 1.393, H23 1.082
C13: C11 1.389, H16 1.079, C19 1.390
C14: C5 1.514, O6 1.428, H9 1.095, C24 1.531
C17: C12 1.393, C19 1.392, C24 1.504
C19: C13 1.390, C17 1.392, H26 1.078
C22: F2 1.342, F4 1.337, F10 1.339, C11 1.499
C24: O3 1.411, C14 1.531, H15 1.096, C17 1.504

Aromatic bonds: C8:C11, C8:C12, C11:C13, C12:C17, C13:C19, C17:C19

C14 [C@@H]: H9, O6, C24 clockwise seen from C5
C24 [C@@H]: H15, O3, C17 clockwise seen from C14

SMILES: C[C@@H](O)[C@@H](O)c1ccc(C(F)(F)F)cc1

Atoms in the order of the SMILES: C5, C14, O6, C24, O3, C17, C19, C13, C11, C22, F10, F4, F2, C8, C12

26
C10H12N2O2
O -0.589 1.256 0.130
H -1.315 -3.573 -0.323
C -0.551 -1.103 0.329
H 1.127 -0.657 2.229
C -2.750 -3.179 -1.861
C -0.126 0.121 0.691
H -3.702 -0.315 -3.023
N -3.422 -2.309 -2.619
H 3.920 3.405 1.585
C -2.241 -0.541 -1.475
H 3.544 3.371 -0.131
H 4.343 1.976 0.628
C -1.821 -2.812 -0.901
H 0.474 0.954 2.555
O 1.254 2.971 1.143
H -0.105 -1.934 0.860
C -1.539 -1.458 -0.684
H -2.081 0.518 -1.366
N 2.136 0.910 1.326
H -2.970 -4.226 -2.030
C 3.605 2.763 0.766
H 2.942 0.327 1.195
C 2.235 2.233 1.086
C -3.154 -1.016 -2.407
C 0.889 0.304 1.782
H -0.105 2.014 0.511

Bonds of each atom but hydrogen, with their lengths:
O1: C6 1.348, H26 0.977
C3: C6 1.345, H16 1.082, C17 1.459
C5: N8 1.335, C13 1.385, H20 1.083
C6: O1 1.348, C3 1.345, C25 1.501
N8: C5 1.335, C24 1.337
C10: C17 1.400, H18 1.077, C24 1.388
C13: H2 1.081, C5 1.385, C17 1.400
O15: C23 1.229
C17: C3 1.459, C10 1.400, C13 1.400
N19: H22 1.003, C23 1.348, C25 1.460
C21: H9 1.087, H11 1.085, H12 1.088, C23 1.503
C23: O15 1.229, N19 1.348, C21 1.503
C24: H7 1.082, N8 1.337, C10 1.388
C25: H4 1.086, C6 1.501, H14 1.092, N19 1.460

Double bonds: C3=C6, O15=C23
Aromatic bonds: C5:N8, C5:C13, N8:C24, C10:C17, C10:C24, C13:C17

C6=C3 Z: O1 and C17 on the same side

SMILES: CC(=O)NC/C(O)=C/c1ccncc1

Atoms in the order of the SMILES: C21, C23, O15, N19, C25, C6, O1, C3, C17, C10, C24, N8, C5, C13

25
C11H9NO4
C 1.778 -3.079 0.395
H 1.203 0.226 2.559
O 0.956 1.986 0.505
N 1.407 -5.213 -2.359
O -1.365 3.064 0.704
C 1.564 -2.001 1.241
H -0.889 -0.419 -0.486
H 2.526 -3.823 0.629
O -1.136 1.822 1.375
C 1.237 -4.312 -1.650
H -0.531 -0.107 2.510
C 0.158 1.401 1.166
H -0.788 4.518 -1.608
C 1.022 -3.200 -0.770
H -0.514 -2.334 -1.994
C 0.599 -1.044 0.940
O -1.652 1.763 -1.134
C 0.347 0.096 1.898
H -2.396 4.043 -2.181
H -2.206 4.906 -0.628
H 2.156 -1.904 2.142
C 0.060 -2.239 -1.085
C -1.774 4.173 -1.303
C -1.609 2.845 -0.634
C -0.151 -1.168 -0.230

Bonds of each atom but hydrogen, with their lengths:
C1: C6 1.387, H8 1.081, C14 1.394
O3: C12 1.190
N4: C10 1.159
O5: O9 1.430, C24 1.378
C6: C1 1.387, C16 1.392, H21 1.082
O9: O5 1.430, C12 1.377
C10: N4 1.159, C14 1.434
C12: O3 1.190, O9 1.377, C18 1.508
C14: C1 1.394, C10 1.434, C22 1.396
C16: C6 1.392, C18 1.510, C25 1.395
O17: C24 1.193
C18: H2 1.089, H11 1.089, C12 1.508, C16 1.510
C22: C14 1.396, H15 1.079, C25 1.387
C23: H13 1.088, H19 1.084, H20 1.086, C24 1.496
C24: O5 1.378, O17 1.193, C23 1.496
C25: H7 1.082, C16 1.395, C22 1.387

Double bonds: O3=C12, O17=C24
Triple bond: N4#C10
Aromatic bonds: C1:C6, C1:C14, C6:C16, C14:C22, C16:C25, C22:C25

SMILES: CC(=O)OOC(=O)Cc1ccc(C#N)cc1

Atoms in the order of the SMILES: C23, C24, O17, O5, O9, C12, O3, C18, C16, C25, C22, C14, C10, N4, C1, C6

25
C7H14O4
H -0.294 -1.601 -3.030
H 1.854 1.268 -0.454
C -0.061 0.222 1.591
C -0.313 0.724 -1.470
H -0.835 -2.876 0.948
O 1.387 2.114 -0.393
H -1.371 0.467 -1.435
C 0.002 1.805 -0.442
C 0.509 -0.541 -1.370
H 0.801 -2.226 1.225
H -0.312 0.238 2.655
C -0.519 1.529 0.971
O -0.109 2.595 1.804
C -0.094 -1.777 -1.971
H 1.026 0.110 1.497
O 1.638 -0.544 -0.908
H -0.420 -2.164 2.521
H -0.116 1.128 -2.469
O -0.722 -0.853 0.948
H 0.584 -2.618 -1.863
C -0.264 -2.094 1.441
H -1.611 1.531 0.949
H -1.047 -1.989 -1.489
H -0.491 2.726 -0.760
H 0.779 2.826 1.506

Bonds of each atom but hydrogen, with their lengths:
C3: H11 1.093, C12 1.517, H15 1.097, O19 1.416
C4: H7 1.089, C8 1.525, C9 1.512, H18 1.095
O6: H2 0.968, C8 1.420
C8: C4 1.525, O6 1.420, C12 1.531, H24 1.092
C9: C4 1.512, C14 1.501, O16 1.220
C12: C3 1.517, C8 1.531, O13 1.414, H22 1.092
O13: C12 1.414, H25 0.965
C14: H1 1.092, C9 1.501, H20 1.086, H23 1.089
O16: C9 1.220
O19: C3 1.416, C21 1.412
C21: H5 1.087, H10 1.095, H17 1.093, O19 1.412

Double bond: C9=O16

C12 [C@@H]: H22, O13, C8 clockwise seen from C3
C8 [C@@H]: H24, O6, C4 clockwise seen from C12

SMILES: COC[C@@H](O)[C@@H](O)CC(C)=O

Atoms in the order of the SMILES: C21, O19, C3, C12, O13, C8, O6, C4, C9, C14, O16

16
C6H6F4
C -0.251 -1.275 -2.391
H 0.189 0.943 -0.465
C 0.055 0.281 0.374
F -0.013 0.035 -2.476
C 0.434 2.193 1.939
F -1.384 -1.513 -3.070
H -0.344 -1.718 1.054
H -0.565 -2.859 -0.979
H 1.354 2.281 2.520
H -0.381 2.627 2.520
H 0.019 0.115 2.473
C -0.224 -1.129 0.151
C 0.151 0.768 1.617
F 0.733 -1.897 -3.059
F 0.583 2.946 0.793
C -0.356 -1.799 -1.000

Bonds of each atom but hydrogen, with their lengths:
C1: F4 1.334, F6 1.342, F14 1.342, C16 1.490
C3: H2 1.077, C12 1.455, C13 1.338
F4: C1 1.334
C5: H9 1.092, H10 1.091, C13 1.488, F15 1.379
F6: C1 1.342
C12: C3 1.455, H7 1.085, C16 1.338
C13: C3 1.338, C5 1.488, H11 1.085
F14: C1 1.342
F15: C5 1.379
C16: C1 1.490, H8 1.081, C12 1.338

Double bonds: C3=C13, C12=C16

C13=C3 E: C5 and C12 on opposite sides
C12=C16 Z: C3 and C1 on the same side

SMILES: FC/C=C/C=C\C(F)(F)F

Atoms in the order of the SMILES: F15, C5, C13, C3, C12, C16, C1, F4, F14, F6